# Bond strengths (computed, isolated molecules, 298.15 K, some bonds left out, ±0.5 kcal/mol)

## C#CC1CCC(=O)CC1

bond: radicals formed; bond dissociation enthalpy (kcal/mol)
- C-C: [C]#C + O=C1CC[CH]CC1; 124.6
- C-H: [C]#CC1CCC(=O)CC1 + hydrogen atom, [H]; 133.1
- C-H: C#C[C]1CCC(=O)CC1 + hydrogen atom, [H]; 88.0
- C-H: C#CC1[CH]CC(=O)CC1 + hydrogen atom, [H]; 100.1
- C-H: C#CC1C[CH]C(=O)CC1 + hydrogen atom, [H]; 92.0

## c1c[nH]c(C2CC2)n1

- C-C: [c]1ncc[nH]1 + [CH]1CC1; 119.5
- C-H: [c]1c[nH]c(C2CC2)n1 + hydrogen atom, [H]; 117.4
- C-H: [c]1cnc(C2CC2)[nH]1 + hydrogen atom, [H]; 120.3
- N-H: C1=CN=C(C2CC2)[N]1 + hydrogen atom, [H]; 90.4
- C-H: c1c[nH]c([C]2CC2)n1 + hydrogen atom, [H]; 99.9
- C-H: [CH]1CC1c1ncc[nH]1 + hydrogen atom, [H]; 108.7

## CC(C)(C)N=CC=CF

- C-C: methyl radical, [CH3] + C[C](C)N=CC=CF; 67.4
- C-N: tert-butyl radical, C[C](C)C + [N]=CC=CF; 74.5
- C-F: [CH]=CC=NC(C)(C)C + fluorine atom, [F]; 124.0
- C-H: [CH2]C(C)(C)N=CC=CF + hydrogen atom, [H]; 101.3
- C-H: CC(C)(C)N=[C]C=CF + hydrogen atom, [H]; 94.8
- C-H: CC(C)(C)N=C[C]=CF + hydrogen atom, [H]; 110.1
- C-H: CC(C)(C)N=CC=[C]F + hydrogen atom, [H]; 112.7

## CSC1CCc2cccc(SC3CCSCCC3F)c21

- C-S: methyl radical, [CH3] + FC1CCSCCC1Sc1cccc2c1C([S])CC2; 73.3
- C-S: C[S] + FC1CCSCCC1Sc1cccc2c1[CH]CC2; 61.1
- C-S: CSC1CCc2ccc[c]c21 + FC1CCSCCC1[S]; 85.1
- C-S: CSC1CCc2cccc([S])c21 + FC1[CH]CCSCC1; 64.7
- C-F: CSC1CCc2cccc(SC3[CH]CCSCC3)c21 + fluorine atom, [F]; 111.3
- C-H: [CH2]SC1CCc2cccc(SC3CCSCCC3F)c21 + hydrogen atom, [H]; 94.6
- C-H: CS[C]1CCc2cccc(SC3CCSCCC3F)c21 + hydrogen atom, [H]; 81.7
- C-H: CSC1[CH]Cc2cccc(SC3CCSCCC3F)c21 + hydrogen atom, [H]; 98.6
- C-H: CSC1C[CH]c2cccc(SC3CCSCCC3F)c21 + hydrogen atom, [H]; 89.4
- C-H: CSC1CCc2[c]ccc(SC3CCSCCC3F)c21 + hydrogen atom, [H]; 112.1
- C-H: CSC1CCc2c[c]cc(SC3CCSCCC3F)c21 + hydrogen atom, [H]; 113.8
- C-H: CSC1CCc2cc[c]c(SC3CCSCCC3F)c21 + hydrogen atom, [H]; 113.8
- C-H: CSC1CCc2cccc(S[C]3CCSCCC3F)c21 + hydrogen atom, [H]; 88.9
- C-H: CSC1CCc2cccc(SC3[CH]CSCCC3F)c21 + hydrogen atom, [H]; 97.3
- C-H: CSC1CCc2cccc(SC3C[CH]SCCC3F)c21 + hydrogen atom, [H]; 92.1
- C-H: CSC1CCc2cccc(SC3CCS[CH]CC3F)c21 + hydrogen atom, [H]; 92.8
- C-H: CSC1CCc2cccc(SC3CCSC[CH]C3F)c21 + hydrogen atom, [H]; 98.6
- C-H: CSC1CCc2cccc(SC3CCSCC[C]3F)c21 + hydrogen atom, [H]; 96.7

## C=CC1CC(SC)C1C

- C-C: vinyl radical, [CH]=C + CSC1C[CH]C1C; 102.7
- C-S: C=CC1C[CH]C1C + C[S]; 75.5
- C-S: C=CC1CC([S])C1C + methyl radical, [CH3]; 72.7
- C-C: C=CC1[CH]C(SC)C1 + methyl radical, [CH3]; 91.9
- C-H: [CH]=CC1CC(SC)C1C + hydrogen atom, [H]; 111.2
- C-H: C=[C]C1CC(SC)C1C + hydrogen atom, [H]; 107.5
- C-H: C=C[C]1CC(SC)C1C + hydrogen atom, [H]; 85.4
- C-H: C=CC1[CH]C(SC)C1C + hydrogen atom, [H]; 101.0
- C-H: C=CC1C[C](SC)C1C + hydrogen atom, [H]; 94.6
- C-H: [CH2]SC1CC(C=C)C1C + hydrogen atom, [H]; 93.4
- C-H: C=CC1CC(SC)[C]1C + hydrogen atom, [H]; 98.2
- C-H: [CH2]C1C(C=C)CC1SC + hydrogen atom, [H]; 100.8

## NC(=O)C(Cl)(CCCO)C(F)(C#CBr)S(=O)(=O)c1onnc1O

- C-N: amino radical, [NH2] + O=[C]C(Cl)(CCCO)C(F)(C#CBr)S(=O)(=O)c1onnc1O; 102.3
- C-C: N[C]=O + O=S(=O)(c1onnc1O)C(F)(C#CBr)[C](Cl)CCCO; 78.0
- C-Cl: NC(=O)[C](CCCO)C(F)(C#CBr)S(=O)(=O)c1onnc1O + chlorine atom, [Cl]; 71.8
- C-C: NC(=O)[C](Cl)C(F)(C#CBr)S(=O)(=O)c1onnc1O + [CH2]CCO; 87.1
- C-C: [CH2]C(Cl)(C(N)=O)C(F)(C#CBr)S(=O)(=O)c1onnc1O + [CH2]CO; 87.9
- C-C: [CH2]CC(Cl)(C(N)=O)C(F)(C#CBr)S(=O)(=O)c1onnc1O + [CH2]O; 87.7
- C-O: [CH2]CCC(Cl)(C(N)=O)C(F)(C#CBr)S(=O)(=O)c1onnc1O + hydroxyl radical, [OH]; 95.2
- C-C: NC(=O)[C](Cl)CCCO + O=S(=O)([C](F)C#CBr)c1onnc1O; 61.7
- C-F: NC(=O)C(Cl)(CCCO)[C](C#CBr)S(=O)(=O)c1onnc1O + fluorine atom, [F]; 90.6
- C-C: NC(=O)C(Cl)(CCCO)[C](F)S(=O)(=O)c1onnc1O + [C]#CBr; 116.7
- C-Br: [C]#CC(F)(C(Cl)(CCCO)C(N)=O)S(=O)(=O)c1onnc1O + bromine atom, [Br]; 97.8
- C-S: NC(=O)C(Cl)(CCCO)[C](F)C#CBr + O=[S](=O)c1onnc1O; 51.1
- C-O: NC(=O)C(Cl)(CCCO)C(F)(C#CBr)S(=O)(=O)c1[c]nno1 + hydroxyl radical, [OH]; 124.3
- N-H: [NH]C(=O)C(Cl)(CCCO)C(F)(C#CBr)S(=O)(=O)c1onnc1O + hydrogen atom, [H]; 116.3
- C-H: NC(=O)C(Cl)([CH]CCO)C(F)(C#CBr)S(=O)(=O)c1onnc1O + hydrogen atom, [H]; 100.2
- C-H: NC(=O)C(Cl)(C[CH]CO)C(F)(C#CBr)S(=O)(=O)c1onnc1O + hydrogen atom, [H]; 98.6
- C-H: NC(=O)C(Cl)(CC[CH]O)C(F)(C#CBr)S(=O)(=O)c1onnc1O + hydrogen atom, [H]; 94.9
- O-H: NC(=O)C(Cl)(CCC[O])C(F)(C#CBr)S(=O)(=O)c1onnc1O + hydrogen atom, [H]; 106.1